# Conformers, calculated (gas phase, atoms numbered as in the SMILES, hydrogens last, ±0.1 kcal/mol)

## C[C@H]1C[C@@H]2CSCO[C@@]2(OC(F)(F)F)C1

conformer,shape,relative energy (kcal/mol)
1,O8-C9-O10-C11 76°; C9-O10-C11-F12 -40°; C3 on C4 equatorial; O10 on C9 axial; C15 on C9 equatorial,0.00
2,O8-C9-O10-C11 39°; C9-O10-C11-F12 163°,4.86
3,O8-C9-O10-C11 175°; C9-O10-C11-F12 79°; C3 on C4 equatorial; O10 on C9 axial; C15 on C9 equatorial,6.24

## FC(F)(F)/C=C\CC1CCC1

conformer,shape,relative energy (kcal/mol)
1,F1-C2-C5-C6 -179°; C5-C6-C7-C8 -120°; C6-C7-C8-C9 175°,0.00
2,F1-C2-C5-C6 55°; C5-C6-C7-C8 -111°; C6-C7-C8-C9 -65°,0.20
3,F1-C2-C5-C6 -59°; C5-C6-C7-C8 114°; C6-C7-C8-C9 169°,0.20
4,F1-C2-C5-C6 -105°; C5-C6-C7-C8 -109°; C6-C7-C8-C9 176°,0.69